Bond dissociation enthalpy by substituent (calculated, gas phase, 298.15 K, ±2 kJ/mol):

substituent: molecule | product | bond dissociation enthalpy (kJ/mol)
- dihydroxyboryl: COC(C)(O)CB(O)O | [CH2]OC(C)(O)CB(O)O + [H] | 406
- phenyl: COC(C)(O)Cc1ccccc1 | [CH2]OC(C)(O)Cc1ccccc1 + [H] | 402
- H: COC(C)(C)O | [CH2]OC(C)(C)O + [H] | 403
- hydroxy: COC(C)(O)CO | [CH2]OC(C)(O)CO + [H] | 404
- chloro: COC(C)(O)CCl | [CH2]OC(C)(O)CCl + [H] | 410
- fluoro: COC(C)(O)CF | [CH2]OC(C)(O)CF + [H] | 403
- cyano: COC(C)(O)CC#N | [CH2]OC(C)(O)CC#N + [H] | 408
- vinyl: C=CCC(C)(O)OC | [CH2]OC(C)(O)CC=C + [H] | 402

- formyl: O=CCC(=O)Nc1ccccc1 | [NH]C(=O)CC=O + [c]1ccccc1 | 470
- acetamido: CC(=O)NCC(=O)Nc1ccccc1 | CC(=O)NCC([NH])=O + [c]1ccccc1 | 472
- vinyl: C=CCC(=O)Nc1ccccc1 | C=CCC([NH])=O + [c]1ccccc1 | 467
- dimethylamino: CN(C)CC(=O)Nc1ccccc1 | CN(C)CC([NH])=O + [c]1ccccc1 | 479
- carboxy: O=C(O)CC(=O)Nc1ccccc1 | [NH]C(=O)CC(=O)O + [c]1ccccc1 | 472
- aminomethyl: NCCC(=O)Nc1ccccc1 | [NH]C(=O)CCN + [c]1ccccc1 | 468
- ethyl: CCCC(=O)Nc1ccccc1 | CCCC([NH])=O + [c]1ccccc1 | 460
- tert-butyl: CC(C)(C)CC(=O)Nc1ccccc1 | CC(C)(C)CC([NH])=O + [c]1ccccc1 | 461
- methylthio: CSCC(=O)Nc1ccccc1 | CSCC([NH])=O + [c]1ccccc1 | 468
- isopropyl: CC(C)CC(=O)Nc1ccccc1 | CC(C)CC([NH])=O + [c]1ccccc1 | 461
- ethynyl: C#CCC(=O)Nc1ccccc1 | C#CCC([NH])=O + [c]1ccccc1 | 472
- cyclopropyl: O=C(CC1CC1)Nc1ccccc1 | [NH]C(=O)CC1CC1 + [c]1ccccc1 | 464
- methoxy: COCC(=O)Nc1ccccc1 | COCC([NH])=O + [c]1ccccc1 | 477
- chloro: O=C(CCl)Nc1ccccc1 | [NH]C(=O)CCl + [c]1ccccc1 | 473
- benzyl: O=C(CCc1ccccc1)Nc1ccccc1 | [NH]C(=O)CCc1ccccc1 + [c]1ccccc1 | 465
- phenyl: O=C(Cc1ccccc1)Nc1ccccc1 | [NH]C(=O)Cc1ccccc1 + [c]1ccccc1 | 467
- acetyl: CC(=O)CC(=O)Nc1ccccc1 | CC(=O)CC([NH])=O + [c]1ccccc1 | 471
- hydroxy: O=C(CO)Nc1ccccc1 | [NH]C(=O)CO + [c]1ccccc1 | 464
- amino: NCC(=O)Nc1ccccc1 | [NH]C(=O)CN + [c]1ccccc1 | 470
- methoxycarbonyl: COC(=O)CC(=O)Nc1ccccc1 | COC(=O)CC([NH])=O + [c]1ccccc1 | 473